Computed enthalpies of isomers (isolated molecules, 298.15 K, ±0.6 kcal/mol)

**C10H12N2OS**

| isomer | relative enthalpy (kcal/mol) |
| --- | --- |
| C=CNC(=S)Nc1ccc(OC)cc1 | 0.0 |
| CC#C[C@@H](N)C(=O)NCc1cccs1 | 16.8 |

**C7H5NO4**

| isomer | relative enthalpy (kcal/mol) |
| --- | --- |
| O=C(O)c1ccnc(C(=O)O)c1 | 0.0 |
| O=C(O)c1cccnc1C(=O)O | 2.5 |
| O=C(O)c1ccncc1C(=O)O | 7.2 |
| O=Cc1ccc(O[N+](=O)[O-])cc1 | 121.9 |
| O=C=C(C[N+](=O)[O-])c1ccco1 | 123.2 |
| O=C=C(Cc1ccco1)[N+](=O)[O-] | 126.0 |

**C10H19N5OS**

| isomer | relative enthalpy (kcal/mol) |
| --- | --- |
| CN(C)[C@@H](C[C@H]1CCS[C@H](O)C1)c1nn[nH]n1 | 0.0 |
| CS[C@@H]1C[C@H](N)CCC[C@H]1OCn1cnnn1 | 5.7 |